Effects of one substituent, computed (gas phase, 298.15 K, from a machine-learned potential, ±0.5 kcal/mol)

Bond dissociation enthalpy:

| substituent | molecule | product | bond dissociation enthalpy (kcal/mol) |
| --- | --- | --- | --- |
| 4-pyridyl | O=[N+]([O-])CC(CO)c1ccncc1 | O=[N+]([O-])C[C](CO)c1ccncc1 + [H] | 87.3 |
| amino | NC(CO)C[N+](=O)[O-] | N[C](CO)C[N+](=O)[O-] + [H] | 90.6 |
| chloromethyl | O=[N+]([O-])CC(CO)CCl | O=[N+]([O-])C[C](CO)CCl + [H] | 95.8 |
| acetoxy | CC(=O)OC(CO)C[N+](=O)[O-] | CC(=O)O[C](CO)C[N+](=O)[O-] + [H] | 97.5 |
| difluoromethyl | O=[N+]([O-])CC(CO)C(F)F | O=[N+]([O-])C[C](CO)C(F)F + [H] | 98.8 |
| H | O=[N+]([O-])CCCO | O=[N+]([O-])C[CH]CO + [H] | 99.8 |

| substituent | molecule | product | bond dissociation enthalpy (kcal/mol) |
| --- | --- | --- | --- |
| silyl | O=C([SiH3])CCC(=O)c1ccc(Cl)cc1 | O=[C][SiH3] + [CH2]CC(=O)c1ccc(Cl)cc1 | 76.6 |
| H | O=CCCC(=O)c1ccc(Cl)cc1 | [CH]=O + [CH2]CC(=O)c1ccc(Cl)cc1 | 84.9 |
| difluoromethyl | O=C(CCC(=O)C(F)F)c1ccc(Cl)cc1 | [CH2]CC(=O)c1ccc(Cl)cc1 + O=[C]C(F)F | 88.8 |
| cyanomethyl | N#CCC(=O)CCC(=O)c1ccc(Cl)cc1 | N#CC[C]=O + [CH2]CC(=O)c1ccc(Cl)cc1 | 89.2 |
| carboxy | O=C(O)C(=O)CCC(=O)c1ccc(Cl)cc1 | O=[C]C(=O)O + [CH2]CC(=O)c1ccc(Cl)cc1 | 89.5 |
| hydroxy | O=C(O)CCC(=O)c1ccc(Cl)cc1 | O=[C]O + [CH2]CC(=O)c1ccc(Cl)cc1 | 94.1 |

Deprotonation enthalpy:

| substituent | molecule | product | deprotonation enthalpy (kcal/mol) |
| --- | --- | --- | --- |
| nitro | CC(CC#N)C[N+](=O)[O-] | CC([CH-][N+](=O)[O-])CC#N | 343.5 |
| formyl | CC(CC#N)CC=O | CC([CH-]C=O)CC#N | 351.5 |
| acetyl | CC(=O)CC(C)CC#N | CC(=O)[CH-]C(C)CC#N | 354.3 |
| carboxy | CC(CC#N)CC(=O)O | CC([CH-]C(=O)O)CC#N | 356.5 |
| methylsulfonyl | CC(CC#N)CS(C)(=O)=O | CC([CH-]S(C)(=O)=O)CC#N | 358.1 |
| methoxycarbonyl | COC(=O)CC(C)CC#N | COC(=O)[CH-]C(C)CC#N | 359.5 |
| carbamoyl | CC(CC#N)CC(N)=O | CC([CH-]C(N)=O)CC#N | 362.7 |